Bracelet cut from different solids and heated, 1.5 ps at each temperature, calculated:

cut from             atoms        300 K                         700 K                         1100 K                        1600 K                        2200 K
gold                 Au34         loses its shape without heat  loses its shape without heat  loses its shape without heat  loses its shape without heat  loses its shape without heat
silicon carbide      C24H86Si24   holds its shape               holds its shape               holds its shape               bends but holds               bends but holds
potassium bromide    K32Br32      loses its shape without heat  loses its shape without heat  loses its shape without heat  loses its shape without heat  loses its shape without heat
silicon              H82Si49      holds its shape               holds its shape               holds its shape               holds its shape               bends but holds
germanium            Ge10H16      holds its shape               holds its shape               holds its shape               holds its shape               holds its shape
table salt           Na15Cl15     loses its shape without heat  loses its shape without heat  loses its shape without heat  loses its shape without heat  loses its shape without heat
potassium bromide    K19Br19      loses its shape without heat  loses its shape without heat  loses its shape without heat  loses its shape without heat  loses its shape without heat
silver chloride      Ag32Cl32     loses its shape without heat  loses its shape without heat  loses its shape without heat  loses its shape without heat  loses its shape without heat
silicon              H104Si74     holds its shape               holds its shape               holds its shape               holds its shape               holds its shape
zinc oxide           Zn21O21      loses its shape without heat  loses its shape without heat  loses its shape without heat  loses its shape without heat  loses its shape without heat
germanium            Ge44H72      holds its shape               holds its shape               holds its shape               holds its shape               bends but holds
magnesium oxide      Mg22O22      holds its shape               bends but holds               bends but holds               rearranges                    rearranges
germanium            Ge76H110     holds its shape               holds its shape               holds its shape               holds its shape               breaks up
silver               Ag52         loses its shape without heat  loses its shape without heat  loses its shape without heat  loses its shape without heat  loses its shape without heat
potassium bromide    K23Br23      loses its shape without heat  loses its shape without heat  loses its shape without heat  loses its shape without heat  loses its shape without heat
silicon carbide      C40H102Si38  holds its shape               holds its shape               holds its shape               holds its shape               bends but holds
copper chloride      Cu14Cl14     loses its shape without heat  loses its shape without heat  loses its shape without heat  loses its shape without heat  loses its shape without heat
silicon carbide      C30H84Si30   holds its shape               holds its shape               holds its shape               holds its shape               holds its shape
magnesium oxide      Mg19O19      holds its shape               bends but holds               bends but holds               bends but holds               rearranges
diamond              C10H16       holds its shape               holds its shape               holds its shape               holds its shape               holds its shape
silver chloride      Ag16Cl16     loses its shape without heat  loses its shape without heat  loses its shape without heat  loses its shape without heat  loses its shape without heat
zinc oxide           Zn19O19      bends but holds               bends but holds               bends but holds               bends but holds               loses a piece
silicon              H100Si68     holds its shape               holds its shape               holds its shape               holds its shape               bends but holds
germanium            Ge56H90      holds its shape               holds its shape               holds its shape               holds its shape               loses a piece
copper               Cu50         loses its shape without heat  loses its shape without heat  loses its shape without heat  loses its shape without heat  loses its shape without heat
silicon carbide      C42H106Si41  holds its shape               holds its shape               holds its shape               holds its shape               holds its shape
silicon carbide      C25H86Si25   holds its shape               bends but holds               bends but holds               bends but holds               bends but holds
copper chloride      Cu14Cl14     loses its shape without heat  loses its shape without heat  loses its shape without heat  loses its shape without heat  loses its shape without heat
silicon carbide      C33H92Si31   holds its shape               holds its shape               holds its shape               bends but holds               bends but holds
potassium bromide    K20Br20      loses its shape without heat  loses its shape without heat  loses its shape without heat  loses its shape without heat  loses its shape without heat
copper               Cu50         loses its shape without heat  loses its shape without heat  loses its shape without heat  loses its shape without heat  loses its shape without heat
gallium nitride      Ga16N16      bends but holds               bends but holds               bends but holds               bends but holds               loses a piece
silver chloride      Ag26Cl26     loses its shape without heat  loses its shape without heat  loses its shape without heat  loses its shape without heat  loses its shape without heat
silicon carbide      C20H70Si20   holds its shape               holds its shape               bends but holds               bends but holds               bends but holds
silicon carbide      C26H90Si25   holds its shape               bends but holds               holds its shape               bends but holds               holds its shape
germanium            Ge64H80      holds its shape               holds its shape               holds its shape               holds its shape               loses a piece
potassium bromide    K25Br25      loses its shape without heat  loses its shape without heat  loses its shape without heat  loses its shape without heat  loses its shape without heat
silicon carbide      C38H106Si39  holds its shape               holds its shape               holds its shape               holds its shape               holds its shape
silicon              H104Si75     holds its shape               holds its shape               holds its shape               holds its shape               holds its shape
copper               Cu52         loses its shape without heat  loses its shape without heat  loses its shape without heat  loses its shape without heat  loses its shape without heat
silicon              H20Si14      holds its shape               holds its shape               holds its shape               holds its shape               loses a piece
silver               Ag54         loses its shape without heat  loses its shape without heat  loses its shape without heat  loses its shape without heat  loses its shape without heat
diamond              C103H122     holds its shape               holds its shape               holds its shape               holds its shape               holds its shape
zinc oxide           Zn12O12      loses its shape without heat  loses its shape without heat  loses its shape without heat  loses its shape without heat  loses its shape without heat
zinc oxide           Zn23O23      holds its shape               holds its shape               holds its shape               bends but holds               rearranges
zinc oxide           Zn19O19      bends but holds               bends but holds               bends but holds               bends but holds               rearranges
diamond              C38H66       holds its shape               holds its shape               holds its shape               bends but holds               holds its shape
silicon carbide      C32H96Si32   holds its shape               holds its shape               holds its shape               holds its shape               holds its shape
table salt           Na28Cl28     holds its shape               bends but holds               rearranges                    loses its order               loses its order
gold                 Au44         loses its shape without heat  loses its shape without heat  loses its shape without heat  loses its shape without heat  loses its shape without heat
silver chloride      Ag30Cl30     loses its shape without heat  loses its shape without heat  loses its shape without heat  loses its shape without heat  loses its shape without heat
copper               Cu52         loses its shape without heat  loses its shape without heat  loses its shape without heat  loses its shape without heat  loses its shape without heat
diamond              C48H70       holds its shape               holds its shape               holds its shape               holds its shape               holds its shape
silicon              H86Si54      holds its shape               holds its shape               holds its shape               holds its shape               holds its shape
magnesium oxide      Mg21O21      loses its shape without heat  loses its shape without heat  loses its shape without heat  loses its shape without heat  loses its shape without heat
lithium fluoride     Li30F30      loses its shape without heat  loses its shape without heat  loses its shape without heat  loses its shape without heat  loses its shape without heat
germanium            Ge82H92      holds its shape               holds its shape               holds its shape               holds its shape               loses a piece
silver               Ag62         loses its shape without heat  loses its shape without heat  loses its shape without heat  loses its shape without heat  loses its shape without heat
potassium bromide    K30Br30      holds its shape               holds its shape               holds its shape               rearranges                    loses its order
gold                 Au48         loses its shape without heat  loses its shape without heat  loses its shape without heat  loses its shape without heat  loses its shape without heat
gold                 Au42         loses its shape without heat  loses its shape without heat  loses its shape without heat  loses its shape without heat  loses its shape without heat
cubic boron nitride  B7H20N7      holds its shape               holds its shape               holds its shape               loses a piece                 breaks up
magnesium oxide      Mg16O16      bends but holds               folds up                      folds up                      folds up                      bends but holds

---

Dog cut from table salt, Na20Cl20:

Root-mean-square spreads of the atoms along three axes (Å): as cut 5.8 × 3.1 × 1.9, relaxed 6.0 × 2.3 × 1.6

Energy released: 9.7 eV, ±2%